# Computed electron affinities of radicals (isolated molecules, 298.15 K, machine-learned potential, ±1.8 kJ/mol)

radical: anion; electron affinity (kJ/mol)
[CH2]S(=O)CCCl: [CH2-]S(=O)CCCl; 200
C=CC[C](O)C#N: C=CC[C-](O)C#N; 117
C=CCC([O])C#N: C=CCC([O-])C#N; 288